## Electron affinities of radicals (computed, gas phase, 298.15 K, ±0.02 eV)

radical	anion	electron affinity (eV)
CCCNCC[NH]	CCCNCC[NH-]	0.947
CCC[N]CCN	CCC[N-]CCN	1.031
CN(C)CNC(=O)[C](N)c1ccccc1	CN(C)CNC(=O)[C-](N)c1ccccc1	1.361
COC1(NC(=O)c2ccc3ccncc3c2)C[N]C2CCSC21	COC1(NC(=O)c2ccc3ccncc3c2)C[N-]C2CCSC21	1.562
CO[CH]C(=O)F	CO[CH-]C(=O)F	1.770
CN(C)CNC(=O)C([NH])c1ccccc1	CN(C)CNC(=O)C([NH-])c1ccccc1	1.890
CCC1CCN([S])C(=O)C1	CCC1CCN([S-])C(=O)C1	2.008
CC(C)[CH]C(=O)Oc1ccccc1	CC(C)[CH-]C(=O)Oc1ccccc1	2.058
C=CCC1COC(=O)[C]1P(C)C	C=CCC1COC(=O)[C-]1P(C)C	2.152
CO[CH]C(=O)C(=O)CCC(=O)O	CO[CH-]C(=O)C(=O)CCC(=O)O	2.421
COCC(=O)C(=O)C[CH]C(=O)O	COCC(=O)C(=O)C[CH-]C(=O)O	2.435
[CH2]S(=O)(=O)c1cccc(C(=O)OCCl)c1	[CH2-]S(=O)(=O)c1cccc(C(=O)OCCl)c1	2.641
CN(C)C[N]C(=O)C(N)c1ccccc1	CN(C)C[N-]C(=O)C(N)c1ccccc1	3.010
C=CC1=CN=C(C(CN(C)C)=Nc2ccccc2)[N]1	C=Cc1cnc(C(CN(C)C)=Nc2ccccc2)[n-]1	3.075
COCC(=O)C(=O)[CH]CC(=O)O	COCC(=O)C(=O)[CH-]CC(=O)O	3.417
COC1([N]C(=O)c2ccc3ccncc3c2)CNC2CCSC21	COC1([N-]C(=O)c2ccc3ccncc3c2)CNC2CCSC21	3.506
COCC(=O)C(=O)CCC([O])=O	COCC(=O)C(=O)CCC(=O)[O-]	4.199